Conformers, computed (gas phase, atoms numbered as in the SMILES, hydrogens last, ±0.1 kcal/mol)

**C[C@H]1C[C@]2(O)S[C@H](C)[C@]2(F)[C@H](N)S1**

conformer: shape | energy above the lowest (kcal/mol)
1: C3-C4-O5-H20 174°; C9-C11-N12-H26 -81° | 0.00
2: C3-C4-O5-H20 165°; C9-C11-N12-H26 158° | 0.46
3: C3-C4-O5-H20 174°; C9-C11-N12-H26 69° | 0.64
4: C3-C4-O5-H20 167°; C9-C11-N12-H26 60° | 1.39

**C[C@H]1C[C@]2(O)S[C@@H](C)[C@]2(F)[C@H](N)S1**

1: C3-C4-O5-H20 172°; C9-C11-N12-H26 -78° | 0.00
2: C3-C4-O5-H20 174°; C9-C11-N12-H26 165° | 0.59
3: C3-C4-O5-H20 174°; C9-C11-N12-H26 -60° | 1.63
4: C3-C4-O5-H20 167°; C9-C11-N12-H26 75° | 2.45
5: C3-C4-O5-H20 166°; C9-C11-N12-H26 171° | 2.85

**C[C@H]1C[C@]2(O)S[C@@H](C)[C@@]2(F)[C@H](N)S1**

1: C3-C4-O5-H20 49°; C9-C11-N12-H26 -60° | 0.00
2: C3-C4-O5-H20 -136°; C9-C11-N12-H26 176°; C1 on C2 axial; O5 on C4 axial; S6 on C4 equatorial; C7 on C9 equatorial; F10 on C9 axial; N12 on C11 equatorial | 1.89
3: C3-C4-O5-H20 -132°; C9-C11-N12-H26 -63° | 2.35
4: C3-C4-O5-H20 49°; C9-C11-N12-H26 71° | 2.97
5: C3-C4-O5-H20 50°; C9-C11-N12-H26 170° | 5.56

**C#CCC[C@H](O)S(C)(=O)=O**

1: C2-C3-C4-C5 -63°; C3-C4-C5-O6 -66°; C4-C5-O6-H17 -179°; C4-C5-S7-C8 56° | 0.00
2: C2-C3-C4-C5 58°; C3-C4-C5-O6 -160°; C4-C5-O6-H17 -67°; C4-C5-S7-C8 -171° | 0.52
3: C2-C3-C4-C5 180°; C3-C4-C5-O6 -66°; C4-C5-O6-H17 -176°; C4-C5-S7-C8 55° | 0.53
4: C2-C3-C4-C5 177°; C3-C4-C5-O6 -62°; C4-C5-O6-H17 -65°; C4-C5-S7-C8 -172° | 0.90
5: C2-C3-C4-C5 62°; C3-C4-C5-O6 -166°; C4-C5-O6-H17 -178°; C4-C5-S7-C8 57° | 1.23

**CC(C)CCCBr**

1: C1-C2-C4-C5 -179°; C2-C4-C5-C6 54°; C4-C5-C6-Br7 60° | 0.00
2: C1-C2-C4-C5 -60°; C2-C4-C5-C6 -175°; C4-C5-C6-Br7 68° | 0.13
3: C1-C2-C4-C5 62°; C2-C4-C5-C6 175°; C4-C5-C6-Br7 -180° | 0.13
4: C1-C2-C4-C5 -180°; C2-C4-C5-C6 60°; C4-C5-C6-Br7 175° | 0.51
5: C1-C2-C4-C5 61°; C2-C4-C5-C6 -180°; C4-C5-C6-Br7 -67° | 0.87

**C=Cc1ccccc1CCCc1nc[nH]n1**

1: C1-C2-C3-C4 -31°; C7-C8-C9-C10 -95°; C8-C9-C10-C11 -175°; C9-C10-C11-C12 62°; C10-C11-C12-N13 50° | 0.00
2: C1-C2-C3-C4 -30°; C7-C8-C9-C10 -93°; C8-C9-C10-C11 -178°; C9-C10-C11-C12 69°; C10-C11-C12-N13 -158° | 0.62
3: C1-C2-C3-C4 29°; C7-C8-C9-C10 -99°; C8-C9-C10-C11 -176°; C9-C10-C11-C12 -59°; C10-C11-C12-N13 -54° | 0.86
4: C1-C2-C3-C4 -30°; C7-C8-C9-C10 103°; C8-C9-C10-C11 -61°; C9-C10-C11-C12 -177°; C10-C11-C12-N13 63° | 1.15
5: C1-C2-C3-C4 -30°; C7-C8-C9-C10 -93°; C8-C9-C10-C11 179°; C9-C10-C11-C12 179°; C10-C11-C12-N13 -69° | 1.34